# Reaction thermochemistry, computed (gas phase, 298.15 K, ±3 kJ/mol)

reaction: type, reaction enthalpy (kJ/mol), ΔG (kJ/mol)
CC(CC[N+](=O)[O-])OS(C)(=O)=O + N (ammonia) -> CC(N)CC[N+](=O)[O-] + CS(=O)(=O)O: exchange of methylsulfonyloxy for amino, 11, 3